Computed tautomeric equilibria (isolated molecules, 298.15 K, ±1.8 kJ/mol)

| tautomer A | tautomer B | ΔH (A to B) (kJ/mol) | ΔG (A to B) (kJ/mol) | B at equilibrium (%) |
| --- | --- | --- | --- | --- |
| N=C1CC=C(S)N1 | Nc1ccc(S)[nH]1 | -31 | -33 | >99 |
| NC1=NC(S)=CC1 | Nc1ccc(S)[nH]1 | -17 | -18 | >99 |
| NC1=CCC(S)=N1 | Nc1ccc(S)[nH]1 | -27 | -30 | >99 |
| NC1=NC(=S)CC1 | Nc1ccc(S)[nH]1 | 20 | 19 | <1 |
| C#CCC=C(O)OC(C=C)=CO | C#CCCC(=O)OC(C=C)C=O | -113 | -115 | >99 |
| C#CCCC(=O)OC(C=C)=CO | C#CCCC(=O)OC(C=C)C=O | -7 | -13 | >99 |
| C#CCC=C(O)OC(C=C)C=O | C#CCCC(=O)OC(C=C)C=O | -111 | -112 | >99 |
| COCC=C(O)OC(C)CS(C)(=O)=O | COCCC(=O)OC(C)CS(C)(=O)=O | -102 | -102 | >99 |